# Calculated conformers (isolated molecules, atoms numbered as in the SMILES, hydrogens last, ±0.4 kJ/mol)

## C=C[C@@H]1C[N@@]1CC#N

conformer: shape | ΔE (kJ/mol)
1: C1-C2-C3-C4 -144°; C4-N5-C6-C7 33° | 0.0
2: C1-C2-C3-C4 73°; C4-N5-C6-C7 34° | 2.2
3: C1-C2-C3-C4 -144°; C4-N5-C6-C7 -84° | 5.0
4: C1-C2-C3-C4 78°; C4-N5-C6-C7 154° | 7.3
5: C1-C2-C3-C4 -36°; C4-N5-C6-C7 151° | 11.3

16
C=C[C@@H]1C[N@@]1CC#N conformer 1, 0.0 kJ/mol
C -0.314 -2.123 -1.836
C -0.841 -1.332 -0.903
C -0.038 -0.445 -0.044
C -0.396 -0.197 1.380
N -0.673 0.811 0.366
C 0.147 2.010 0.360
C 1.550 1.817 0.776
N 2.638 1.613 1.110
H 0.753 -2.145 -2.016
H -0.934 -2.769 -2.438
H -1.911 -1.313 -0.733
H 1.024 -0.404 -0.266
H -1.273 -0.668 1.801
H 0.426 -0.023 2.064
H 0.146 2.426 -0.647
H -0.305 2.743 1.026

16
C=C[C@@H]1C[N@@]1CC#N conformer 2, 2.2 kJ/mol
C -1.293 -0.782 2.105
C -1.619 -0.130 0.990
C -0.667 0.181 -0.101
C -0.165 -0.867 -1.037
N 0.688 -0.337 0.021
C 1.780 0.540 -0.366
C 1.507 1.415 -1.523
N 1.244 2.076 -2.435
H -0.279 -1.114 2.272
H -2.036 -0.994 2.859
H -2.638 0.200 0.829
H -0.770 1.165 -0.548
H 0.039 -0.563 -2.057
H -0.476 -1.891 -0.890
H 2.650 -0.071 -0.604
H 2.037 1.171 0.484

16
C=C[C@@H]1C[N@@]1CC#N conformer 3, 5.0 kJ/mol
C 1.713 0.494 2.368
C 1.147 0.856 1.218
C 0.529 -0.100 0.284
C 0.620 0.079 -1.191
N -0.621 0.386 -0.490
C -1.667 -0.607 -0.671
C -2.403 -0.343 -1.913
N -2.969 -0.153 -2.902
H 1.736 -0.541 2.681
H 2.171 1.221 3.021
H 1.124 1.895 0.913
H 0.471 -1.126 0.633
H 0.644 -0.816 -1.801
H 1.143 0.935 -1.592
H -2.360 -0.551 0.167
H -1.277 -1.631 -0.723

16
C=C[C@@H]1C[N@@]1CC#N conformer 4, 7.3 kJ/mol
C -0.721 -1.342 -1.895
C -1.418 -0.739 -0.934
C -0.813 0.120 0.109
C -0.404 1.526 -0.171
N 0.596 0.469 -0.034
C 1.331 0.518 1.219
C 1.826 -0.817 1.569
N 2.208 -1.869 1.857
H -1.214 -1.949 -2.639
H 0.353 -1.235 -1.944
H -2.494 -0.853 -0.882
H -1.155 -0.063 1.124
H -0.484 2.247 0.634
H -0.519 1.913 -1.172
H 0.724 0.886 2.056
H 2.183 1.187 1.103

## C=C[C@@H]1C[N@]1CC#N

1: C1-C2-C3-C4 -160°; C4-N5-C6-C7 -9° | 0.0
2: C1-C2-C3-C4 -26°; C4-N5-C6-C7 -151° | 2.8
3: C1-C2-C3-C4 -157°; C4-N5-C6-C7 93° | 3.0
4: C1-C2-C3-C4 -24°; C4-N5-C6-C7 83° | 4.9

16
C=C[C@@H]1C[N@]1CC#N conformer 1, 0.0 kJ/mol
C 0.010 -2.428 0.714
C -0.039 -1.095 0.680
C 1.002 -0.288 0.017
C 1.179 1.152 0.344
N 0.658 0.764 -0.960
C -0.742 1.002 -1.286
C -1.610 1.445 -0.182
N -2.251 1.810 0.709
H -0.752 -3.004 1.217
H 0.822 -2.970 0.248
H -0.859 -0.575 1.161
H 1.876 -0.850 -0.289
H 2.164 1.594 0.331
H 0.483 1.574 1.060
H -0.777 1.777 -2.052
H -1.166 0.094 -1.714

16
C=C[C@@H]1C[N@]1CC#N conformer 2, 2.8 kJ/mol
C -1.569 0.090 -1.491
C -0.551 -0.670 -1.091
C -0.293 -1.075 0.312
C -0.756 -0.269 1.464
N 0.675 -0.341 1.159
C 1.220 0.884 0.592
C 2.349 0.568 -0.290
N 3.219 0.315 -1.007
H -2.302 0.471 -0.793
H -1.700 0.339 -2.534
H 0.152 -1.049 -1.824
H -0.198 -2.144 0.459
H -1.057 -0.755 2.380
H -1.258 0.666 1.247
H 0.494 1.461 0.009
H 1.576 1.509 1.409

16
C=C[C@@H]1C[N@]1CC#N conformer 3, 3.0 kJ/mol
C -2.063 0.753 1.592
C -1.268 0.572 0.538
C 0.188 0.805 0.593
C 0.962 1.083 -0.646
N 1.158 -0.173 0.064
C 0.614 -1.358 -0.579
C 1.650 -1.977 -1.413
N 2.450 -2.464 -2.090
H -3.129 0.595 1.526
H -1.663 1.073 2.545
H -1.701 0.263 -0.406
H 0.532 1.255 1.515
H 0.414 1.044 -1.581
H 1.797 1.767 -0.624
H -0.251 -1.165 -1.221
H 0.311 -2.071 0.187

16
C=C[C@@H]1C[N@]1CC#N conformer 4, 4.9 kJ/mol
C -1.749 -1.161 -0.879
C -0.517 -0.875 -1.298
C 0.705 -0.926 -0.461
C 0.660 -0.787 1.012
N 1.251 0.282 0.204
C 0.433 1.483 0.118
C 0.657 2.312 1.306
N 0.811 2.959 2.251
H -2.590 -1.115 -1.555
H -1.946 -1.461 0.141
H -0.364 -0.603 -2.337
H 1.505 -1.524 -0.879
H -0.302 -0.581 1.465
H 1.355 -1.335 1.630
H -0.640 1.282 0.044
H 0.730 2.051 -0.764

## C=C[C@@H]1C[N@]1CCl

1: C1-C2-C3-C4 -156°; C4-N5-C6-Cl7 92° | 0.0
2: C1-C2-C3-C4 -27°; C4-N5-C6-Cl7 -154° | 0.2
3: C1-C2-C3-C4 -150°; C4-N5-C6-Cl7 -153° | 0.5
4: C1-C2-C3-C4 -27°; C4-N5-C6-Cl7 84° | 3.4

15
C=C[C@@H]1C[N@]1CCl conformer 1, 0.0 kJ/mol
C -0.351 0.621 -2.391
C -0.421 0.550 -1.061
C -0.317 -0.728 -0.330
C -0.909 -0.880 1.027
N 0.537 -0.883 0.869
C 1.219 0.293 1.333
Cl 1.720 0.046 3.027
H -0.451 1.563 -2.909
H -0.201 -0.267 -2.990
H -0.582 1.454 -0.488
H -0.279 -1.602 -0.966
H -1.355 0.006 1.466
H -1.347 -1.821 1.324
H 2.122 0.447 0.750
H 0.615 1.201 1.340

15
C=C[C@@H]1C[N@]1CCl conformer 2, 0.2 kJ/mol
C 2.065 0.225 -0.003
C 1.089 -0.233 0.780
C -0.072 -1.029 0.316
C -0.595 -0.924 -1.065
N -1.385 -0.399 0.057
C -1.417 1.038 0.104
Cl -1.684 1.579 1.783
H 2.073 0.039 -1.068
H 2.888 0.790 0.409
H 1.126 -0.036 1.846
H -0.196 -1.977 0.823
H -1.015 -1.788 -1.558
H -0.125 -0.197 -1.718
H -0.493 1.518 -0.224
H -2.258 1.393 -0.482

15
C=C[C@@H]1C[N@]1CCl conformer 3, 0.5 kJ/mol
C 2.267 0.627 -0.695
C 1.051 0.088 -0.601
C 0.422 -0.225 0.695
C -0.539 -1.354 0.816
N -1.006 0.022 0.966
C -1.823 0.494 -0.119
Cl -1.683 2.263 -0.264
H 2.838 0.877 0.189
H 2.718 0.828 -1.655
H 0.509 -0.155 -1.506
H 1.038 0.002 1.556
H -0.569 -1.957 1.712
H -0.795 -1.869 -0.104
H -1.565 0.086 -1.097
H -2.861 0.273 0.106

15
C=C[C@@H]1C[N@]1CCl conformer 4, 3.4 kJ/mol
C 1.559 -1.428 -0.054
C 1.256 -0.312 0.607
C -0.098 0.052 1.092
C -1.328 -0.445 0.438
N -0.984 0.974 0.336
C -0.508 1.374 -0.962
Cl -1.904 1.729 -2.013
H 0.805 -2.164 -0.297
H 2.574 -1.635 -0.361
H 2.049 0.388 0.849
H -0.145 0.263 2.153
H -1.208 -1.037 -0.461
H -2.206 -0.665 1.026
H 0.064 2.292 -0.873
H 0.076 0.613 -1.481